# Conformers (computed, gas phase, atoms numbered as in the SMILES, hydrogens last, from a machine-learned potential, ±0.1 kcal/mol)

## CSC(C)(C)CC(N)=O

conformer,shape,energy above the lowest (kcal/mol)
1,C1-S2-C3-C4 173°; S2-C3-C6-C7 -74°; C3-C6-C7-N8 67°; C6-C7-N8-H21 -172°,0.00
2,C1-S2-C3-C4 -157°; S2-C3-C6-C7 -60°; C3-C6-C7-N8 102°; C6-C7-N8-H21 -20°,0.64
3,C1-S2-C3-C4 45°; S2-C3-C6-C7 -83°; C3-C6-C7-N8 69°; C6-C7-N8-H21 -172°,0.87
4,C1-S2-C3-C4 178°; S2-C3-C6-C7 -169°; C3-C6-C7-N8 112°; C6-C7-N8-H21 -2°,1.55
5,C1-S2-C3-C4 -67°; S2-C3-C6-C7 179°; C3-C6-C7-N8 179°; C6-C7-N8-H21 4°,2.05

## CC(=O)Oc1cccc(C(C)C)c1

conformer,shape,energy above the lowest (kcal/mol)
1,C1-C2-O4-C5 180°; C2-O4-C5-C6 -117°; C8-C9-C10-C11 -117°,0.00
2,C1-C2-O4-C5 -179°; C2-O4-C5-C6 -116°; C8-C9-C10-C11 -61°,0.13
3,C1-C2-O4-C5 179°; C2-O4-C5-C6 -81°; C8-C9-C10-C11 119°,0.17
4,C1-C2-O4-C5 -180°; C2-O4-C5-C6 69°; C8-C9-C10-C11 61°,0.24
5,C1-C2-O4-C5 0°; C2-O4-C5-C6 -93°; C8-C9-C10-C11 -117°,3.61

## C#CCC(=O)C(=O)C(=O)O

conformer,shape,energy above the lowest (kcal/mol)
1,C2-C3-C4-O5 -146°; C3-C4-C6-O7 -125°; C4-C6-C8-O9 3°; C6-C8-O10-H14 -1°; hydrogen bond O10-H···O7 2.09 Å,0.00
2,C2-C3-C4-O5 139°; C3-C4-C6-O7 -62°; C4-C6-C8-O9 -11°; C6-C8-O10-H14 1°; hydrogen bond O10-H···O7 2.10 Å,0.76
3,C2-C3-C4-O5 -2°; C3-C4-C6-O7 -15°; C4-C6-C8-O9 -71°; C6-C8-O10-H14 179°,1.24
4,C2-C3-C4-O5 150°; C3-C4-C6-O7 130°; C4-C6-C8-O9 -16°; C6-C8-O10-H14 178°,1.70
5,C2-C3-C4-O5 0°; C3-C4-C6-O7 0°; C4-C6-C8-O9 -180°; C6-C8-O10-H14 0°; hydrogen bond O10-H···O5 1.77 Å,1.72

## C=C[C@H](S/C=C/B(O)O)C(=O)OC

conformer,shape,energy above the lowest (kcal/mol)
1,C1-C2-C3-S4 -115°; C2-C3-S4-C5 179°; C3-S4-C5-C6 172°; C5-C6-B7-O8 -170°; C6-B7-O8-H20 -179°,0.00
2,C1-C2-C3-S4 -117°; C2-C3-S4-C5 175°; C3-S4-C5-C6 176°; C5-C6-B7-O8 178°; C6-B7-O8-H20 0°,0.13
3,C1-C2-C3-S4 -114°; C2-C3-S4-C5 -57°; C3-S4-C5-C6 170°; C5-C6-B7-O8 180°; C6-B7-O8-H20 1°,0.32

## C=C[C@H](S/C=C\B(O)O)C(=O)OC

conformer,shape,energy above the lowest (kcal/mol)
1,C1-C2-C3-S4 -114°; C2-C3-S4-C5 -172°; C3-S4-C5-C6 124°; C5-C6-B7-O8 172°; C6-B7-O8-H20 179°,0.00
2,C1-C2-C3-S4 -109°; C2-C3-S4-C5 75°; C3-S4-C5-C6 -132°; C5-C6-B7-O8 7°; C6-B7-O8-H20 -1°,0.78
3,C1-C2-C3-S4 -104°; C2-C3-S4-C5 -54°; C3-S4-C5-C6 -101°; C5-C6-B7-O8 -9°; C6-B7-O8-H20 0°,2.61
4,C1-C2-C3-S4 -112°; C2-C3-S4-C5 74°; C3-S4-C5-C6 -141°; C5-C6-B7-O8 10°; C6-B7-O8-H20 -1°,3.62

## N#C[C@H](Br)CC=O

conformer,shape,energy above the lowest (kcal/mol)
1,C2-C3-C5-C6 -165°; C3-C5-C6-O7 13°,0.00
2,C2-C3-C5-C6 -70°; C3-C5-C6-O7 -8°,0.29
3,C2-C3-C5-C6 62°; C3-C5-C6-O7 148°,1.52
4,C2-C3-C5-C6 -176°; C3-C5-C6-O7 -148°,1.67